A distorted molecule: calculated positions (Å) and forces (eV/Å, ±0.009); atoms in the order of the SMILES, hydrogens last

C[Si](C)(C)/C=C/C=N/c1ccc(Cl)cc1

Energy above the relaxed shape: 0.50 eV

atom x y z Fx Fy Fz
C1 -0.59 4.13 -1.58 0.31 -0.32 -1.60
Si2 0.39 2.60 -2.09 0.06 0.46 1.05
C3 2.17 3.10 -2.40 -1.13 0.59 -0.67
C4 -0.37 1.76 -3.54 -0.61 -2.02 0.55
C5 0.37 1.43 -0.62 1.22 2.00 1.24
C6 -0.06 0.19 -0.60 -1.69 -1.97 -2.51
C7 -0.08 -0.66 0.55 1.06 0.76 1.19
N8 -0.46 -1.87 0.50 -0.50 -0.31 -1.23
C9 -0.48 -2.63 1.63 -0.26 -0.11 2.63
C10 -0.10 -3.97 1.57 0.06 0.78 -1.19
C11 -0.07 -4.76 2.69 0.33 -1.86 -0.40
C12 -0.47 -4.25 3.88 -0.27 -0.23 1.92
Cl13 -0.49 -5.24 5.34 0.07 0.03 -0.45
C14 -0.90 -2.95 4.03 -0.28 1.78 -1.07
C15 -0.90 -2.09 2.91 1.01 -2.88 -0.95
H16 -0.57 4.85 -2.42 0.14 -0.10 0.37
H17 -0.19 4.58 -0.71 0.34 0.45 0.73
H18 -1.63 3.91 -1.44 -0.67 -0.25 0.27
H19 2.73 2.24 -2.67 0.67 -0.68 -0.27
H20 2.17 3.81 -3.24 0.15 -0.22 0.15
H21 2.62 3.59 -1.57 0.24 0.21 0.57
H22 0.21 0.83 -3.79 -0.57 0.85 0.21
H23 -0.37 2.38 -4.39 -0.10 0.58 -0.85
H24 -1.43 1.43 -3.30 1.16 0.40 -0.33
H25 0.79 1.80 0.37 -0.48 -0.27 -1.14
H26 -0.51 -0.28 -1.54 0.68 0.64 1.33
H27 0.37 -0.22 1.46 -0.32 -0.25 -0.19
H28 0.20 -4.35 0.59 -0.09 -0.04 0.33
H29 0.20 -5.83 2.65 -0.06 0.83 -0.12
H30 -1.24 -2.53 4.95 0.03 -0.28 0.37
H31 -1.23 -1.11 3.01 -0.50 1.43 0.05